# Calculated isomers of C4H6F2O3S (isolated molecules, 298.15 K, ±0.2 kcal/mol)

| isomer | relative enthalpy (kcal/mol) |
| --- | --- |
| CS(=O)(=O)[C@H]1O[C@@H]1C(F)F | 0.0 |
| CS(=O)(=O)[C@H]1O[C@H]1C(F)F | 1.6 |